## Conformers of COCC/C(=N/CCO)OC (calculated, isolated molecules, atoms numbered as in the SMILES, hydrogens last, ±0.1 kcal/mol)

| conformer | shape | ΔE (kcal/mol) |
| --- | --- | --- |
| 1 | C1-O2-C3-C4 -179°; O2-C3-C4-C5 -179°; C3-C4-C5-N6 1°; C5-N6-C7-C8 -174°; N6-C7-C8-O9 -55°; hydrogen bond O9-H···N6 2.25 Å | 0.00 |
| 2 | C1-O2-C3-C4 171°; O2-C3-C4-C5 -74°; C3-C4-C5-N6 -11°; C5-N6-C7-C8 -172°; N6-C7-C8-O9 56°; hydrogen bond O9-H···N6 2.22 Å | 0.98 |
| 3 | C1-O2-C3-C4 -176°; O2-C3-C4-C5 -174°; C3-C4-C5-N6 -93°; C5-N6-C7-C8 177°; N6-C7-C8-O9 56°; hydrogen bond O9-H···N6 2.26 Å | 1.40 |
| 4 | C1-O2-C3-C4 81°; O2-C3-C4-C5 179°; C3-C4-C5-N6 3°; C5-N6-C7-C8 -172°; N6-C7-C8-O9 -56°; hydrogen bond O9-H···N6 2.27 Å | 1.70 |